Reaction enthalpies from bond strengths, computed (gas phase, 298.15 K, bond dissociation enthalpies in kJ/mol, from a machine-learned potential, ±2 kJ/mol)

CS(=O)(=O)c1cccc(C(=O)CF)c1 + O -> CS(=O)(=O)c1cccc(O)c1 + O=CCF; broken C-C in CS(=O)(=O)c1cccc(C(=O)CF)c1 408.2, O-H in O 496.4; formed C-O in CS(=O)(=O)c1cccc(O)c1 468.8, C-H in O=CCF 376.6; ΔH 904.6 - 845.4 = 59.2 kJ/mol

CN=NCC=O + CCl -> C + CN=NC(Cl)C=O; broken H-C in CN=NCC=O 343.2, C-Cl in CCl 349.7; formed H-C in C 438.0, C-Cl in CN=NC(Cl)C=O 265.9; ΔH 692.9 - 703.9 = -11.0 kJ/mol